Geometry (computed, isolated molecules, Å, at the energy minimum):

CC(=O)[C@@H]1C[N@]1[S@@](C)=O, C5H9NO2S:

Rotational constants (GHz): 2.045, 1.265, 1.123

18
CC(=O)[C@@H]1C[N@]1[S@@](C)=O C5H9NO2S
C 0.2017 -1.3101 1.8863
C -0.4259 -0.1231 1.2181
O -0.5028 0.9641 1.7473
C -1.1344 -0.3214 -0.1116
C -0.7463 -1.3412 -1.1117
N -0.5569 0.0832 -1.4105
S 1.0676 0.5782 -1.4761
C 0.7249 2.2757 -1.0307
O 1.8232 -0.0074 -0.3494
H 0.5835 -1.0104 2.8570
H 1.0134 -1.6919 1.2718
H -0.5421 -2.0996 2.0047
H -2.1771 -0.0361 -0.0416
H -1.4981 -1.8337 -1.7101
H 0.1493 -1.9102 -0.8956
H 0.0691 2.7050 -1.7840
H 0.2670 2.2910 -0.0443
H 1.6838 2.7879 -1.0198

C[Si](C)(CNCN)O[C@@H]1[C@@H](C(N)=O)CC[C@@H]1N, C10H24N4O2Si:

Rotational constants (GHz): 0.462, 0.355, 0.235

41
C[Si](C)(CNCN)O[C@@H]1[C@@H](C(N)=O)CC[C@@H]1N C10H24N4O2Si
C 1.8277 -2.6862 0.2403
Si 1.6413 -0.8393 0.2937
C 3.0735 -0.0197 1.1448
C 1.5249 -0.2376 -1.4882
N 1.2230 1.1886 -1.6207
C 1.4999 1.7070 -2.9500
N 1.2734 3.1374 -2.9299
O 0.3169 -0.3774 1.1534
C -1.0155 -0.6447 0.7285
C -1.7657 0.6935 0.5130
C -2.5148 0.6581 -0.8078
N -1.7662 1.0495 -1.8710
O -3.6679 0.2773 -0.9101
C -2.6889 0.8623 1.7336
C -2.1895 -0.1618 2.7512
C -1.7774 -1.3338 1.8601
N -1.0045 -2.4187 2.4376
H 0.9490 -3.1578 -0.2012
H 2.7016 -2.9773 -0.3455
H 1.9386 -3.0933 1.2453
H 2.9566 1.0643 1.1773
H 3.1573 -0.3707 2.1738
H 4.0123 -0.2459 0.6371
H 0.7507 -0.8084 -2.0129
H 2.4750 -0.5051 -1.9800
H 1.7542 1.7433 -0.9601
H 2.5399 1.5323 -3.2527
H 0.8622 1.1508 -3.6494
H 1.6097 3.5688 -3.7788
H 0.2865 3.3426 -2.8472
H -1.0059 -1.2647 -0.1729
H -1.0086 1.4750 0.4672
H -0.7670 1.2030 -1.7545
H -2.1542 0.8910 -2.7838
H -2.6819 1.8834 2.1092
H -3.7061 0.6202 1.4266
H -1.3098 0.2071 3.2838
H -2.9446 -0.4396 3.4856
H -2.6819 -1.7576 1.4145
H -1.5425 -2.8826 3.1572
H -0.1809 -2.0333 2.8828

NC(=O)n1cncc1CO, C5H7N3O2:

Rotational constants (GHz): 1.621, 1.577, 0.837

17
NC(=O)n1cncc1CO C5H7N3O2
N 1.8154 -0.8777 -0.7134
C 1.7780 0.0563 0.2610
O 2.7367 0.4744 0.8652
N 0.4751 0.5394 0.5775
C 0.2993 1.6726 1.3317
N -0.9589 1.9649 1.5116
C -1.6511 0.9728 0.8508
C -0.8047 0.0777 0.2630
C -1.1364 -1.1541 -0.4942
O -0.7619 -1.0913 -1.8767
H 1.0564 -0.9753 -1.3750
H 2.7392 -1.1557 -0.9898
H 1.1486 2.2201 1.6989
H -2.7275 0.9441 0.8453
H -0.6152 -2.0234 -0.0991
H -2.2083 -1.3268 -0.3986
H -1.1847 -0.3180 -2.2582

C[C@@H]1CC[C@@H]([C@@](C)(CN)c2ccc(S(N)(=O)=O)cc2CN)N1, C15H26N4O2S:

Rotational constants (GHz): 0.456, 0.140, 0.125

48
C[C@@H]1CC[C@@H]([C@@](C)(CN)c2ccc(S(N)(=O)=O)cc2CN)N1 C15H26N4O2S
C 1.1654 -1.2416 4.9222
C 0.5858 -0.5723 3.6963
C -0.7635 -1.1161 3.2348
C -0.8324 -0.6219 1.7938
C 0.6339 -0.6799 1.3116
C 1.0459 0.4948 0.3796
C 1.0982 1.7810 1.2153
C 2.4879 0.2365 -0.0997
N 2.8829 1.1422 -1.1821
C 0.0232 0.5882 -0.7653
C -0.8512 1.6820 -0.7948
C -1.8735 1.8109 -1.7256
C -2.0438 0.8093 -2.6653
S -3.3446 0.9150 -3.8419
N -4.5796 0.0847 -3.1359
O -2.9545 0.1672 -4.9947
O -3.7433 2.2840 -3.9223
C -1.1810 -0.2753 -2.6860
C -0.1439 -0.4026 -1.7622
C 0.7876 -1.5721 -2.0114
N 1.9022 -1.2504 -2.9057
N 1.4699 -0.7307 2.5318
H 2.1452 -0.8325 5.1642
H 1.2717 -2.3153 4.7525
H 0.5131 -1.1009 5.7828
H 0.4790 0.5006 3.8912
H -1.5983 -0.7746 3.8463
H -0.7379 -2.2089 3.2690
H -1.2075 0.4017 1.7680
H -1.4863 -1.2162 1.1589
H 0.7814 -1.6062 0.7563
H 1.3609 2.6472 0.6077
H 0.1530 2.0065 1.7063
H 1.8518 1.6537 1.9892
H 3.1230 0.3153 0.7867
H 2.5996 -0.7800 -0.4729
H 2.7444 2.1059 -0.9077
H 3.8735 1.0409 -1.3636
H -0.7418 2.4733 -0.0713
H -2.5200 2.6762 -1.7263
H -5.3515 0.6957 -2.9128
H -4.8533 -0.7047 -3.7024
H -1.3042 -1.0298 -3.4526
H 0.2125 -2.3771 -2.4689
H 1.1872 -1.9760 -1.0866
H 1.5471 -1.1499 -3.8485
H 2.2743 -0.3390 -2.6508
H 1.9117 -1.6388 2.5929

C[C@@H]1CC[C@@H]([C@](C)(CN)c2ccc(S(N)(=O)=O)cc2CN)N1, C15H26N4O2S:

Rotational constants (GHz): 0.477, 0.145, 0.133

48
C[C@@H]1CC[C@@H]([C@](C)(CN)c2ccc(S(N)(=O)=O)cc2CN)N1 C15H26N4O2S
C -1.8982 -0.1924 -3.7830
C -1.7525 0.9169 -2.7528
C -0.7989 2.0221 -3.2159
C 0.5744 1.4431 -2.8778
C 0.3260 0.5511 -1.6318
C 0.9350 1.0583 -0.3011
C 0.5980 2.5428 -0.1139
C 2.4723 0.9442 -0.3847
N 3.0991 1.3520 0.8687
C 0.4432 0.2156 0.8968
C -0.0434 0.8860 2.0257
C -0.4484 0.2312 3.1831
C -0.3571 -1.1472 3.2295
S -0.8291 -2.0174 4.6824
N -2.2968 -2.6523 4.2901
O 0.0522 -3.1303 4.8390
O -1.0197 -1.0507 5.7159
C 0.1275 -1.8471 2.1344
C 0.5195 -1.1999 0.9638
C 0.9172 -2.1330 -0.1655
N -0.1982 -2.5419 -1.0220
N -1.1402 0.3897 -1.5212
H -0.9302 -0.6365 -4.0179
H -2.5392 -0.9834 -3.3982
H -2.3304 0.1920 -4.7067
H -2.7401 1.3096 -2.5081
H -0.9074 2.2658 -4.2721
H -0.9810 2.9285 -2.6362
H 0.9314 0.8201 -3.6970
H 1.3274 2.2110 -2.7164
H 0.7567 -0.4229 -1.8522
H -0.4701 2.7167 0.0187
H 0.9204 3.1055 -0.9869
H 1.1306 2.9482 0.7418
H 2.7468 -0.0677 -0.6954
H 2.8205 1.6222 -1.1656
H 4.1010 1.4142 0.7543
H 2.9264 0.6623 1.5891
H -0.1006 1.9614 2.0245
H -0.8045 0.7832 4.0403
H -2.3030 -3.6495 4.4489
H -3.0485 -2.1750 4.7659
H 0.2107 -2.9251 2.1930
H 1.6978 -1.7055 -0.7869
H 1.3446 -3.0325 0.2774
H -0.7731 -1.7303 -1.2404
H -0.7944 -3.1763 -0.5054
H -1.4735 0.9233 -0.7283

C[C@@H]1CC[C@H]([C@@](C)(CN)c2ccc(S(N)(=O)=O)cc2CN)N1, C15H26N4O2S:

Rotational constants (GHz): 0.376, 0.162, 0.148

48
C[C@@H]1CC[C@H]([C@@](C)(CN)c2ccc(S(N)(=O)=O)cc2CN)N1 C15H26N4O2S
C -2.1735 -3.6927 -0.0816
C -0.9690 -3.2485 -0.8813
C 0.3864 -3.6465 -0.2634
C 1.3312 -2.4824 -0.6176
C 0.4541 -1.5255 -1.4553
C 0.8759 -0.0379 -1.4501
C 2.3660 -0.0006 -1.8229
C 0.1617 0.6950 -2.6092
N 0.4798 2.1203 -2.6180
C 0.6201 0.6085 -0.0770
C 1.7090 0.7384 0.8000
C 1.6013 1.2479 2.0845
C 0.3578 1.6587 2.5341
S 0.1717 2.3033 4.1586
N 0.5136 3.9037 3.9877
O 1.2046 1.7394 4.9671
O -1.2096 2.2040 4.5088
C -0.7436 1.5465 1.7038
C -0.6413 1.0358 0.4062
C -1.9548 1.0560 -0.3490
N -2.1359 2.3700 -0.9825
N -0.9238 -1.7886 -1.0252
H -2.1881 -4.7772 0.0217
H -3.0990 -3.3784 -0.5611
H -2.1401 -3.2631 0.9219
H -1.0340 -3.6590 -1.8929
H 0.2793 -3.7430 0.8182
H 0.7399 -4.6046 -0.6423
H 2.2129 -2.8107 -1.1650
H 1.6732 -1.9765 0.2867
H 0.5078 -1.8477 -2.5021
H 2.9989 -0.5619 -1.1412
H 2.7101 1.0304 -1.8743
H 2.4856 -0.4492 -2.8102
H -0.9086 0.4964 -2.5974
H 0.5428 0.2454 -3.5277
H -0.2536 2.6138 -2.1211
H 0.4770 2.4686 -3.5661
H 2.6889 0.4321 0.4752
H 2.4652 1.3078 2.7305
H 1.3360 4.1602 4.5135
H -0.2892 4.4754 4.2043
H -1.7147 1.8413 2.0810
H -1.9992 0.2879 -1.1103
H -2.7455 0.8291 0.3747
H -3.0188 2.3943 -1.4772
H -2.1819 3.0878 -0.2694
H -1.0269 -1.4043 -0.0871